Relaxed molecules: calculated positions (Å); atoms in the order of the SMILES, hydrogens last

O=C1C[C@H]1[SiH3]

Angles: O1–C2–C3 148°, O1–C2–C4 147°, C3–C2–C4 66°, C2–C3–C4 57°, C2–C4–C3 57°, C2–C4–Si5 120°, C3–C4–Si5 118°

11
O=C1C[C@H]1[SiH3]
O 2.260 0.873 -0.790
C 1.422 0.260 -0.196
C 0.939 -0.240 1.090
C 0.195 -0.539 -0.280
Si -1.444 0.282 -0.574
H 1.472 -1.059 1.553
H 0.455 0.445 1.772
H 0.322 -1.546 -0.662
H -1.728 0.378 -2.017
H -1.377 1.632 0.017
H -2.517 -0.485 0.086

CC(C)[C@H]1O[C@@H]1c1ccc(C#N)cc1

Angles: C1–C2–C3 112°, C1–C2–C4 110°, C3–C2–C4 110°, C2–C4–O5 117°, C2–C4–C6 122°, O5–C4–C6 59°, C4–O5–C6 62°, C4–C6–O5 59°, C4–C6–C7 122°, O5–C6–C7 117°, C6–C7–C8 120°, C6–C7–C14 121°, C8–C7–C14 120°, C7–C8–C9 121°, C8–C9–C10 120°, C9–C10–C11 120°, C9–C10–C13 120°, C11–C10–C13 120°, C10–C11–N12 180°, C10–C13–C14 120°, C7–C14–C13 120°

27
CC(C)[C@H]1O[C@@H]1c1ccc(C#N)cc1
C 0.970 1.139 3.546
C 0.250 0.093 2.703
C -1.247 0.077 2.987
C 0.489 0.359 1.244
O 1.786 0.043 0.735
C 0.671 -0.722 0.268
C 0.298 -0.560 -1.157
C -0.542 -1.494 -1.761
C -0.934 -1.340 -3.082
C -0.474 -0.245 -3.814
C -0.871 -0.082 -5.182
N -1.194 0.050 -6.287
C 0.379 0.687 -3.219
C 0.761 0.528 -1.896
H 2.036 1.148 3.326
H 0.570 2.133 3.342
H 0.838 0.937 4.608
H 0.672 -0.891 2.923
H -1.434 -0.139 4.038
H -1.692 1.048 2.762
H -1.758 -0.677 2.387
H 0.091 1.298 0.862
H 0.642 -1.739 0.646
H -0.890 -2.348 -1.194
H -1.588 -2.062 -3.551
H 0.740 1.525 -3.799
H 1.433 1.234 -1.430

O=C(CC(=O)C(F)F)c1ccccc1

Angles: O1–C2–C3 120°, O1–C2–C9 122°, C3–C2–C9 119°, C2–C3–C4 110°, C3–C4–O5 123°, C3–C4–C6 117°, O5–C4–C6 119°, C4–C6–F7 110°, C4–C6–F8 109°, F7–C6–F8 108°, C2–C9–C10 122°, C2–C9–C14 118°, C10–C9–C14 120°, C9–C10–C11 120°, C10–C11–C12 120°, C11–C12–C13 120°, C12–C13–C14 120°, C9–C14–C13 120°

22
O=C(CC(=O)C(F)F)c1ccccc1
O -0.443 -1.514 1.093
C -0.449 -0.557 0.341
C -1.471 -0.486 -0.779
C -2.354 -1.710 -0.759
O -3.534 -1.671 -0.530
C -1.687 -3.066 -1.032
F -0.507 -2.877 -1.679
F -2.482 -3.799 -1.835
C 0.516 0.562 0.494
C 0.528 1.653 -0.376
C 1.450 2.677 -0.199
C 2.362 2.615 0.848
C 2.354 1.528 1.719
C 1.435 0.505 1.545
H -0.952 -0.415 -1.736
H -2.103 0.394 -0.660
H -1.498 -3.609 -0.109
H -0.177 1.710 -1.194
H 1.456 3.519 -0.875
H 3.080 3.411 0.985
H 3.064 1.482 2.532
H 1.411 -0.347 2.208

COC[C@@H]1C=C[C@@H](S)C=C1

Angles: C1–O2–C3 112°, O2–C3–C4 109°, C3–C4–C5 111°, C3–C4–C10 110°, C5–C4–C10 112°, C4–C5–C6 124°, C5–C6–C7 123°, C6–C7–S8 111°, C6–C7–C9 113°, S8–C7–C9 110°, C7–C9–C10 123°, C4–C10–C9 124°

C7 [C@@H]: H19, S8, C9 clockwise seen from C6

22
COC[C@@H]1C=C[C@@H](S)C=C1
C 1.406 2.895 -1.747
O 1.114 1.525 -1.596
C 0.977 1.171 -0.240
C 0.588 -0.300 -0.157
C -0.749 -0.531 -0.794
C -1.783 -1.091 -0.163
C -1.712 -1.601 1.238
S -2.092 -3.399 1.292
C -0.400 -1.326 1.898
C 0.630 -0.761 1.267
H 0.596 3.516 -1.354
H 2.334 3.161 -1.228
H 1.523 3.087 -2.810
H 0.205 1.787 0.241
H 1.924 1.341 0.291
H 1.349 -0.843 -0.730
H -0.858 -0.197 -1.817
H -2.726 -1.227 -0.677
H -2.527 -1.182 1.834
H -1.063 -3.767 0.520
H -0.301 -1.644 2.928
H 1.562 -0.616 1.801